Conformers, calculated (gas phase, atoms numbered as in the SMILES, hydrogens last, ±0.4 kJ/mol)

COC(=O)c1ccc(OC)nn1:

conformer: shape, relative energy (kJ/mol)
1: C1-O2-C3-O4 0°; O2-C3-C5-C6 180°; C7-C8-O9-C10 179°, 0.00
2: C1-O2-C3-O4 0°; O2-C3-C5-C6 1°; C7-C8-O9-C10 -180°, 7.27
3: C1-O2-C3-O4 0°; O2-C3-C5-C6 -179°; C7-C8-O9-C10 -1°, 21.25

C[C@@H]1CCON[C@@H](OCc2ccc3cc[nH]c3c2)C1:

1: N6-C7-O8-C9 -89°; C7-O8-C9-C10 66°; O8-C9-C10-C11 64°, 0.00
2: N6-C7-O8-C9 -78°; C7-O8-C9-C10 -69°; O8-C9-C10-C11 141°, 2.35
3: N6-C7-O8-C9 -146°; C7-O8-C9-C10 69°; O8-C9-C10-C11 45°, 5.44
4: N6-C7-O8-C9 -93°; C7-O8-C9-C10 -72°; O8-C9-C10-C11 139°, 5.78
5: N6-C7-O8-C9 -150°; C7-O8-C9-C10 -81°; O8-C9-C10-C11 132°, 7.23

FC(F)(F)c1ccc(C=C=CBr)cc1:

1: F1-C2-C5-C6 -11°; C7-C8-C9-C10 -179°, 0.00
2: F1-C2-C5-C6 91°; C7-C8-C9-C10 6°, 0.16